Heats of reaction, calculated (isolated molecules, 298.15 K, ±3 kJ/mol):

reaction: ΔH (kJ/mol) | ΔG (kJ/mol)
- N#CCCC(=O)CCO + chlorine, ClCl → N#CCCC(=O)CC(O)Cl + hydrogen chloride, Cl: -140 | -135
- C=CN(C)Cc1ccc(C#N)cc1 + hydrogen bromide, Br → CN(CCBr)Cc1ccc(C#N)cc1: -48 | -1
- CC(C)(C)c1cocc1Cc1ccccc1 + chlorine, ClCl → CC(C)(CCl)c1cocc1Cc1ccccc1 + hydrogen chloride, Cl: -124 | -120
- CSN1CC(Cl)CC1=O + chlorine, ClCl → O=C1CC(Cl)CN1SCCl + hydrogen chloride, Cl: -114 | -109
- C#Cc1coc(C#C)n1 + methane, C → acetylene, C#C + C#Cc1nc(C)co1: 18 | 17
- COC(=O)OCP(C)C + water, O → COC(=O)O + CP(C)CO: 19 | 12